Computed conformers (isolated molecules, atoms numbered as in the SMILES, hydrogens last, ±0.4 kJ/mol):

COP(=O)(OC)OCS(C)(=O)=O:

{"conformer": "1", "shape": "C1-O2-P3-O4 -174°; O2-P3-O5-C6 179°; O2-P3-O7-C8 -100°; P3-O7-C8-S9 84°; O7-C8-S9-C10 -83°", "energy_above_the_lowest_kj_per_mol": 0.00}
{"conformer": "2", "shape": "C1-O2-P3-O4 53°; O2-P3-O5-C6 50°; O2-P3-O7-C8 148°; P3-O7-C8-S9 -92°; O7-C8-S9-C10 96°", "energy_above_the_lowest_kj_per_mol": 1.81}
{"conformer": "3", "shape": "C1-O2-P3-O4 53°; O2-P3-O5-C6 -140°; O2-P3-O7-C8 149°; P3-O7-C8-S9 100°; O7-C8-S9-C10 56°", "energy_above_the_lowest_kj_per_mol": 3.41}
{"conformer": "4", "shape": "C1-O2-P3-O4 -43°; O2-P3-O5-C6 55°; O2-P3-O7-C8 86°; P3-O7-C8-S9 114°; O7-C8-S9-C10 -65°", "energy_above_the_lowest_kj_per_mol": 7.57}
{"conformer": "5", "shape": "C1-O2-P3-O4 37°; O2-P3-O5-C6 -171°; O2-P3-O7-C8 -48°; P3-O7-C8-S9 125°; O7-C8-S9-C10 56°", "energy_above_the_lowest_kj_per_mol": 7.89}

COP(=O)(OC)OC[N+](=O)[O-]:

{"conformer": "1", "shape": "C1-O2-P3-O4 -33°; O2-P3-O5-C6 70°; O2-P3-O7-C8 -133°; P3-O7-C8-N9 89°; O7-C8-N9-O10 170°", "energy_above_the_lowest_kj_per_mol": 0.00}
{"conformer": "2", "shape": "C1-O2-P3-O4 -54°; O2-P3-O5-C6 151°; O2-P3-O7-C8 -135°; P3-O7-C8-N9 -84°; O7-C8-N9-O10 14°", "energy_above_the_lowest_kj_per_mol": 1.90}
{"conformer": "3", "shape": "C1-O2-P3-O4 -46°; O2-P3-O5-C6 -48°; O2-P3-O7-C8 -142°; P3-O7-C8-N9 94°; O7-C8-N9-O10 -9°", "energy_above_the_lowest_kj_per_mol": 2.84}
{"conformer": "4", "shape": "C1-O2-P3-O4 -176°; O2-P3-O5-C6 177°; O2-P3-O7-C8 -101°; P3-O7-C8-N9 96°; O7-C8-N9-O10 -8°", "energy_above_the_lowest_kj_per_mol": 3.20}
{"conformer": "5", "shape": "C1-O2-P3-O4 -27°; O2-P3-O5-C6 174°; O2-P3-O7-C8 46°; P3-O7-C8-N9 -96°; O7-C8-N9-O10 2°", "energy_above_the_lowest_kj_per_mol": 10.71}

COP(=O)(OC)OCc1ccc(Cl)cc1:

{"conformer": "1", "shape": "C1-O2-P3-O4 -48°; O2-P3-O5-C6 -177°; O2-P3-O7-C8 107°; P3-O7-C8-C9 101°; O7-C8-C9-C10 -82°", "energy_above_the_lowest_kj_per_mol": 0.00}
{"conformer": "2", "shape": "C1-O2-P3-O4 41°; O2-P3-O5-C6 174°; O2-P3-O7-C8 -95°; P3-O7-C8-C9 68°; O7-C8-C9-C10 -102°", "energy_above_the_lowest_kj_per_mol": 0.44}
{"conformer": "3", "shape": "C1-O2-P3-O4 179°; O2-P3-O5-C6 -179°; O2-P3-O7-C8 111°; P3-O7-C8-C9 98°; O7-C8-C9-C10 94°", "energy_above_the_lowest_kj_per_mol": 1.74}
{"conformer": "4", "shape": "C1-O2-P3-O4 42°; O2-P3-O5-C6 -74°; O2-P3-O7-C8 -46°; P3-O7-C8-C9 92°; O7-C8-C9-C10 -118°", "energy_above_the_lowest_kj_per_mol": 4.31}
{"conformer": "5", "shape": "C1-O2-P3-O4 -44°; O2-P3-O5-C6 -172°; O2-P3-O7-C8 84°; P3-O7-C8-C9 174°; O7-C8-C9-C10 60°", "energy_above_the_lowest_kj_per_mol": 5.28}

COP(=O)(OC)OCc1ccc(N)cc1:

{"conformer": "1", "shape": "C1-O2-P3-O4 -26°; O2-P3-O5-C6 -176°; O2-P3-O7-C8 -104°; P3-O7-C8-C9 68°; O7-C8-C9-C10 72°", "energy_above_the_lowest_kj_per_mol": 0.00}
{"conformer": "2", "shape": "C1-O2-P3-O4 -49°; O2-P3-O5-C6 71°; O2-P3-O7-C8 -122°; P3-O7-C8-C9 82°; O7-C8-C9-C10 78°", "energy_above_the_lowest_kj_per_mol": 0.10}
{"conformer": "3", "shape": "C1-O2-P3-O4 -54°; O2-P3-O5-C6 -63°; O2-P3-O7-C8 -162°; P3-O7-C8-C9 -80°; O7-C8-C9-C10 89°", "energy_above_the_lowest_kj_per_mol": 0.79}
{"conformer": "4", "shape": "C1-O2-P3-O4 55°; O2-P3-O5-C6 54°; O2-P3-O7-C8 125°; P3-O7-C8-C9 -85°; O7-C8-C9-C10 96°", "energy_above_the_lowest_kj_per_mol": 1.18}
{"conformer": "5", "shape": "C1-O2-P3-O4 30°; O2-P3-O5-C6 -55°; O2-P3-O7-C8 -91°; P3-O7-C8-C9 66°; O7-C8-C9-C10 -97°", "energy_above_the_lowest_kj_per_mol": 5.56}

COP(=O)(OC)OCc1ccc([N+](=O)[O-])cc1:

{"conformer": "1", "shape": "C1-O2-P3-O4 -44°; O2-P3-O5-C6 -172°; O2-P3-O7-C8 96°; P3-O7-C8-C9 -69°; O7-C8-C9-C10 99°", "energy_above_the_lowest_kj_per_mol": 0.00}
{"conformer": "2", "shape": "C1-O2-P3-O4 50°; O2-P3-O5-C6 55°; O2-P3-O7-C8 159°; P3-O7-C8-C9 72°; O7-C8-C9-C10 -95°", "energy_above_the_lowest_kj_per_mol": 0.93}
{"conformer": "3", "shape": "C1-O2-P3-O4 179°; O2-P3-O5-C6 -89°; O2-P3-O7-C8 158°; P3-O7-C8-C9 69°; O7-C8-C9-C10 77°", "energy_above_the_lowest_kj_per_mol": 4.67}
{"conformer": "4", "shape": "C1-O2-P3-O4 -43°; O2-P3-O5-C6 83°; O2-P3-O7-C8 -167°; P3-O7-C8-C9 176°; O7-C8-C9-C10 59°", "energy_above_the_lowest_kj_per_mol": 5.02}
{"conformer": "5", "shape": "C1-O2-P3-O4 -39°; O2-P3-O5-C6 74°; O2-P3-O7-C8 46°; P3-O7-C8-C9 -90°; O7-C8-C9-C10 -58°", "energy_above_the_lowest_kj_per_mol": 5.20}

COP(=O)(OC)OCc1ccncc1:

{"conformer": "1", "shape": "C1-O2-P3-O4 -49°; O2-P3-O5-C6 80°; O2-P3-O7-C8 -154°; P3-O7-C8-C9 104°; O7-C8-C9-C10 101°", "energy_above_the_lowest_kj_per_mol": 0.00}
{"conformer": "2", "shape": "C1-O2-P3-O4 42°; O2-P3-O5-C6 174°; O2-P3-O7-C8 -95°; P3-O7-C8-C9 70°; O7-C8-C9-C10 -101°", "energy_above_the_lowest_kj_per_mol": 0.47}
{"conformer": "3", "shape": "C1-O2-P3-O4 41°; O2-P3-O5-C6 172°; O2-P3-O7-C8 -94°; P3-O7-C8-C9 68°; O7-C8-C9-C10 -103°", "energy_above_the_lowest_kj_per_mol": 0.54}
{"conformer": "4", "shape": "C1-O2-P3-O4 45°; O2-P3-O5-C6 170°; O2-P3-O7-C8 -84°; P3-O7-C8-C9 -172°; O7-C8-C9-C10 -9°", "energy_above_the_lowest_kj_per_mol": 2.12}
{"conformer": "5", "shape": "C1-O2-P3-O4 -178°; O2-P3-O5-C6 93°; O2-P3-O7-C8 -158°; P3-O7-C8-C9 -68°; O7-C8-C9-C10 -77°", "energy_above_the_lowest_kj_per_mol": 4.83}